Isomers (calculated, gas phase, 298.15 K, machine-learned potential, ±0.2 kcal/mol)

C6H13NO2:

isomer	enthalpy above the lowest of these (kcal/mol)
CN(C)[C@H]1CO[C@@H](O)C1	0.5
CN(C)[C@H]1CO[C@H](O)C1	0.0

C8H11ClS:

isomer	enthalpy above the lowest of these (kcal/mol)
CS[C@@H]1C=C[C@@H](CCl)C=C1	0.0
CS[C@@H]1C=C[C@H](CCl)C=C1	0.0

C8H17BN2O2:

isomer	enthalpy above the lowest of these (kcal/mol)
NC[C@H]1C[C@H]2NCC[C@@]2(B(O)O)C1	0.0
NC[C@H]1C[C@@H]2NCC[C@]2(B(O)O)C1	1.6
NC[C@H]1C[C@H]2NCC[C@]2(B(O)O)C1	8.8
NC[C@H]1C[C@@H]2NCC[C@@]2(B(O)O)C1	7.8